## Computed conformers of CC(=O)O/C=C\C=N\S (gas phase, atoms numbered as in the SMILES, hydrogens last, machine-learned potential, ±0.4 kJ/mol)

conformer: shape | energy above the lowest (kJ/mol)
1: C1-C2-O4-C5 180°; C2-O4-C5-C6 -180°; C5-C6-C7-N8 180°; C7-N8-S9-H16 180° | 0.00
2: C1-C2-O4-C5 180°; C2-O4-C5-C6 180°; C5-C6-C7-N8 -1°; C7-N8-S9-H16 180° | 16.15